Reaction enthalpies from bond strengths (calculated, isolated molecules, 298.15 K, bond dissociation enthalpies in kJ/mol, ±2 kJ/mol)

CC=NCC(F)(F)F + methane, C → CC=NC + CC(F)(F)F
Broken: N-C in CC=NCC(F)(F)F 319.1, C-H in methane, C 438.0
Formed: N-C in CC=NC 310.5, C-H in CC(F)(F)F 444.0
ΔH = 757.1 - 754.5 = 2.6 kJ/mol